Reaction thermochemistry, computed (gas phase, 298.15 K, ±0.6 kcal/mol)

| reaction | type | reaction enthalpy (kcal/mol) |
| --- | --- | --- |
| NCCC#CCCO + ClCl ⇌ NCCC#CCC(O)Cl + Cl | chlorination of a saturated carbon | -36.4 |
| NCCC#CCCO ⇌ C=CC#CCCN + O | loss of water | 7.9 |
| Nc1ccc(C#CCC(=O)O)cc1 + O[N+](=O)[O-] ⇌ Nc1ccc(C#CCC(=O)O)c([N+](=O)[O-])c1 + O | nitration of the aromatic ring with nitric acid | -27.5 |
| Nc1ccc(C#CCC(=O)O)cc1 ⇌ CC#Cc1ccc(N)cc1 + O=C=O | loss of carbon dioxide | -10.0 |
| O=C(O)CC#CC1CCC1 + C ⇌ C#CCC(=O)O + CC1CCC1 | exchange of groups with methane | 7.2 |
| O=C(O)CC#CC1CCC1 + [H][H] ⇌ O=C(O)CC=CC1CCC1 | hydrogenation of the C#C bond to C=C | -40.8 |
| O=C(O)CC#Cc1ccncc1 + ClCl ⇌ O=C(O)CC#Cc1ccnc(Cl)c1 + Cl | chlorination of the aromatic ring | -30.5 |
| O=C(O)CC#Cc1ccncc1 + C ⇌ CC#Cc1ccncc1 + CC(=O)O | exchange of groups with methane | -1.3 |
| O=CCC#CCC(=O)O + ClCl ⇌ O=CC(Cl)C#CCC(=O)O + Cl | chlorination of a saturated carbon | -24.2 |
| O=CCC#CCC(=O)O + CN ⇌ CNC(=O)CC#CCC=O + O | condensation of the acid with methylamine | -11.7 |
| O=CCC#CCCl + NO ⇌ ON=CCC#CCCl + O | oxime formation | -13.1 |
| O=CCC#CCCl + CN ⇌ CN=CCC#CCCl + O | imine formation with methylamine | -5.6 |
| O=[N+]([O-])C#CCC(F)(F)F + [H][H] ⇌ O=[N+]([O-])C=CCC(F)(F)F | hydrogenation of the C#C bond to C=C | -59.8 |
| O=[N+]([O-])C#CCC(F)(F)F + 3 [H][H] ⇌ NC#CCC(F)(F)F + 2 O | reduction of the nitro group with hydrogen | -125.2 |
| O=[N+]([O-])CC#CC1CCC1 + ClCl ⇌ O=[N+]([O-])CC#CC1CC(Cl)C1 + Cl | chlorination of a saturated carbon | -31.0 |
| O=[N+]([O-])CC#CC1CCC1 + [H][H] ⇌ CCC(C)C#CC[N+](=O)[O-] | opening of the four-membered ring with hydrogen | -35.4 |
| O=[N+]([O-])CC#CCO ⇌ O=CC#CC[N+](=O)[O-] + [H][H] | loss of hydrogen from the alcohol | 20.2 |
| O=[N+]([O-])CC#CCO + [H][H] ⇌ O=[N+]([O-])CC=CCO | hydrogenation of the C#C bond to C=C | -45.2 |
| O=[N+]([O-])CC#CCc1ccccc1 + [H][H] ⇌ O=[N+]([O-])CC=CCc1ccccc1 | hydrogenation of the C#C bond to C=C | -42.7 |
| O=[N+]([O-])CC#CCc1ccccc1 + 3 [H][H] ⇌ NCC#CCc1ccccc1 + 2 O | reduction of the nitro group with hydrogen | -105.1 |
| O=[N+]([O-])CC#Cc1ccc(Cl)cc1 + C ⇌ CC#Cc1ccc(Cl)cc1 + C[N+](=O)[O-] | exchange of groups with methane | -2.0 |
| O=[N+]([O-])CC#Cc1ccc(Cl)cc1 + [H][H] ⇌ O=[N+]([O-])CC=Cc1ccc(Cl)cc1 | hydrogenation of the C#C bond to C=C | -43.7 |
| O=[N+]([O-])CC#Cc1ccncc1 + O[N+](=O)[O-] ⇌ O=[N+]([O-])CC#Cc1ccnc([N+](=O)[O-])c1 + O | nitration of the aromatic ring with nitric acid | -27.5 |
| O=[N+]([O-])CC#Cc1ccncc1 + O[N+](=O)[O-] ⇌ O=[N+]([O-])CC#Cc1ccncc1[N+](=O)[O-] + O | nitration of the aromatic ring with nitric acid | -25.0 |